## Conformers, computed (isolated molecules, atoms numbered as in the SMILES, hydrogens last, machine-learned potential, ±0.1 kcal/mol)

### OCC[C@@H]1C[C@@H]2[C@H](CN[C@@H]2OC(F)(F)F)[C@H]1S

conformer	shape	energy above the lowest (kcal/mol)
1	H18-O1-C2-C3 -83°; O1-C2-C3-C4 57°; C2-C3-C4-C5 176°; N9-C10-O11-C12 136°; C10-O11-C12-F13 -64°	0.00
2	H18-O1-C2-C3 170°; O1-C2-C3-C4 58°; C2-C3-C4-C5 176°; N9-C10-O11-C12 136°; C10-O11-C12-F13 56°	1.44
3	H18-O1-C2-C3 180°; O1-C2-C3-C4 -61°; C2-C3-C4-C5 -68°; N9-C10-O11-C12 135°; C10-O11-C12-F13 57°	1.63
4	H18-O1-C2-C3 166°; O1-C2-C3-C4 -78°; C2-C3-C4-C5 178°; N9-C10-O11-C12 137°; C10-O11-C12-F13 -63°	1.86
5	H18-O1-C2-C3 179°; O1-C2-C3-C4 177°; C2-C3-C4-C5 -72°; N9-C10-O11-C12 135°; C10-O11-C12-F13 -63°	1.97

### OCC[C@@H]1C[C@@H]2[C@H](CN[C@H]2OC(F)(F)F)[C@@H]1S

conformer	shape	energy above the lowest (kcal/mol)
1	H18-O1-C2-C3 -46°; O1-C2-C3-C4 -56°; C2-C3-C4-C5 -165°; N9-C10-O11-C12 -90°; C10-O11-C12-F13 -69°	0.00
2	H18-O1-C2-C3 -180°; O1-C2-C3-C4 -61°; C2-C3-C4-C5 -66°; N9-C10-O11-C12 -91°; C10-O11-C12-F13 51°	0.58
3	H18-O1-C2-C3 69°; O1-C2-C3-C4 58°; C2-C3-C4-C5 -174°; N9-C10-O11-C12 -149°; C10-O11-C12-F13 -57°	1.21
4	H18-O1-C2-C3 174°; O1-C2-C3-C4 177°; C2-C3-C4-C5 -173°; N9-C10-O11-C12 -90°; C10-O11-C12-F13 -69°	1.42
5	H18-O1-C2-C3 177°; O1-C2-C3-C4 61°; C2-C3-C4-C5 -76°; N9-C10-O11-C12 -90°; C10-O11-C12-F13 51°	1.70

### OCC[C@@H]1C[C@@H]2C[C@@H](S)[C@H](OCc3ccncn3)C[C@@H]12

conformer	shape	energy above the lowest (kcal/mol)
1	H21-O1-C2-C3 178°; O1-C2-C3-C4 -63°; C2-C3-C4-C5 -66°; C7-C8-S9-H33 -166°; C8-C10-O11-C12 85°; C5 on C6 equatorial; S9 on C8 axial; O11 on C10 axial; C4 on C20 equatorial	0.00
2	H21-O1-C2-C3 178°; O1-C2-C3-C4 64°; C2-C3-C4-C5 -73°; C7-C8-S9-H33 65°; C8-C10-O11-C12 85°; C5 on C6 equatorial; S9 on C8 axial; O11 on C10 axial; C4 on C20 equatorial	0.25
3	H21-O1-C2-C3 -65°; O1-C2-C3-C4 -63°; C2-C3-C4-C5 -71°; C7-C8-S9-H33 -166°; C8-C10-O11-C12 170°; C5 on C6 equatorial; S9 on C8 axial; O11 on C10 axial; C4 on C20 equatorial	0.30
4	H21-O1-C2-C3 -65°; O1-C2-C3-C4 -61°; C2-C3-C4-C5 -67°; C7-C8-S9-H33 -57°; C8-C10-O11-C12 155°; C5 on C6 equatorial; S9 on C8 axial; O11 on C10 axial; C4 on C20 equatorial	0.81
5	H21-O1-C2-C3 -60°; O1-C2-C3-C4 -178°; C2-C3-C4-C5 171°; C7-C8-S9-H33 63°; C8-C10-O11-C12 141°; C5 on C6 equatorial; S9 on C8 axial; O11 on C10 axial; C4 on C20 equatorial	2.07